Bond lengths and angles of CCc1cc(C(C)=O)c[nH]1, calculated (gas phase, atoms numbered as in the SMILES, hydrogens last):

bond: length (Å)
- C1-C2: 1.521
- C2-C3: 1.493
- C3:C4: 1.371
- C4:C5: 1.431
- C5-C6: 1.468
- C6-C7: 1.508
- C6=O8: 1.218
- C5:C9: 1.377
- C9:N10: 1.360
- N10:C3: 1.378

angle: value (degrees)
- C1-C2-C3: 112.5
- C2-C3-C4: 131.8
- C2-C3-N10: 121.3
- C4-C3-N10: 106.9
- C3-C4-C5: 107.8
- C4-C5-C6: 128.9
- C4-C5-C9: 107.0
- C6-C5-C9: 124.1
- C5-C6-C7: 117.1
- C5-C6-O8: 121.6
- C7-C6-O8: 121.3
- C5-C9-N10: 107.6
- C9-N10-C3: 110.7